## Conformers (computed, isolated molecules, atoms numbered as in the SMILES, hydrogens last, ±0.1 kcal/mol)

### COc1ccc(CSSC)cc1

conformer: shape | relative energy (kcal/mol)
1: C1-O2-C3-C4 180°; C5-C6-C7-S8 102°; C6-C7-S8-S9 -59°; C7-S8-S9-C10 89° | 0.00
2: C1-O2-C3-C4 1°; C5-C6-C7-S8 88°; C6-C7-S8-S9 179°; C7-S8-S9-C10 -86° | 1.68
3: C1-O2-C3-C4 -179°; C5-C6-C7-S8 77°; C6-C7-S8-S9 64°; C7-S8-S9-C10 85° | 1.68
4: C1-O2-C3-C4 -1°; C5-C6-C7-S8 89°; C6-C7-S8-S9 179°; C7-S8-S9-C10 86° | 1.69
5: C1-O2-C3-C4 -180°; C5-C6-C7-S8 101°; C6-C7-S8-S9 -63°; C7-S8-S9-C10 -86° | 1.83

### N#Cc1ccc(N)cc1NO

1: C5-C6-N7-H14 24°; C8-C9-N10-O11 26°; C9-N10-O11-H18 -124° | 0.00
2: C5-C6-N7-H14 159°; C8-C9-N10-O11 129°; C9-N10-O11-H18 109° | 1.77
3: C5-C6-N7-H14 -159°; C8-C9-N10-O11 26°; C9-N10-O11-H18 60° | 2.38

### FC(F)(F)OCc1nnns1

1: F1-C2-O5-C6 177°; C2-O5-C6-C7 167°; O5-C6-C7-N8 170° | 0.00
2: F1-C2-O5-C6 176°; C2-O5-C6-C7 -102°; O5-C6-C7-N8 172° | 0.44
3: F1-C2-O5-C6 -56°; C2-O5-C6-C7 109°; O5-C6-C7-N8 -180° | 0.49

### O=C(O)[C@H]1CC[C@H](c2ccccc2)CC1

1: O1-C2-O3-H16 1°; O1-C2-C4-C5 -108°; C6-C7-C8-C9 -62°; C2 on C4 equatorial; C8 on C7 equatorial | 0.00
2: O1-C2-O3-H16 180°; O1-C2-C4-C5 -20°; C6-C7-C8-C9 -62°; C2 on C4 equatorial; C8 on C7 equatorial | 5.00
3: O1-C2-O3-H16 -180°; O1-C2-C4-C5 118°; C6-C7-C8-C9 118°; C2 on C4 equatorial; C8 on C7 equatorial | 5.82
4: O1-C2-O3-H16 0°; O1-C2-C4-C5 -6°; C6-C7-C8-C9 -61° | 5.94
5: O1-C2-O3-H16 -1°; O1-C2-C4-C5 -26°; C6-C7-C8-C9 -73° | 6.47

### CC(=O)[C@@H]1CCC[C@@H](Cc2ccccc2)O1

1: C1-C2-C4-C5 165°; C7-C8-C9-C10 -64°; C8-C9-C10-C11 101°; C2 on C4 axial; C9 on C8 equatorial | 0.00
2: C1-C2-C4-C5 166°; C7-C8-C9-C10 -65°; C8-C9-C10-C11 103°; C2 on C4 axial; C9 on C8 equatorial | 0.02
3: C1-C2-C4-C5 165°; C7-C8-C9-C10 55°; C8-C9-C10-C11 -102°; C2 on C4 axial; C9 on C8 equatorial | 0.52
4: C1-C2-C4-C5 106°; C7-C8-C9-C10 -67°; C8-C9-C10-C11 101°; C2 on C4 equatorial; C9 on C8 axial | 1.13

### CC(=O)[C@@H]1CCC[C@H](Cc2ccccc2)O1

1: C1-C2-C4-C5 136°; C7-C8-C9-C10 176°; C8-C9-C10-C11 91°; C2 on C4 equatorial; C9 on C8 equatorial | 0.00
2: C1-C2-C4-C5 106°; C7-C8-C9-C10 64°; C8-C9-C10-C11 75°; C2 on C4 equatorial; C9 on C8 equatorial | 0.22
3: C1-C2-C4-C5 116°; C7-C8-C9-C10 65°; C8-C9-C10-C11 79°; C2 on C4 equatorial; C9 on C8 equatorial | 0.27
4: C1-C2-C4-C5 108°; C7-C8-C9-C10 -58°; C8-C9-C10-C11 98°; C2 on C4 equatorial; C9 on C8 equatorial | 0.29
5: C1-C2-C4-C5 107°; C7-C8-C9-C10 -56°; C8-C9-C10-C11 102°; C2 on C4 equatorial; C9 on C8 equatorial | 0.30